**Enthalpies of isomers of C6H9ClN2OS, calculated (gas phase, 298.15 K, machine-learned potential, ±0.9 kJ/mol)**

isomer: relative enthalpy (kJ/mol)
O/N=C/N[C@]12C[C@H]1C[C@H](Cl)S2: 0
O/N=C/N[C@]12C[C@H]1C[C@@H](Cl)S2: 5